One bond to hydrogen stretched or pressed, computed positions (Å) and forces (eV/Å, ±0.009). Atoms in the order of the SMILES, hydrogens last

molecule	bond	relaxed length (Å)	length (Å)	force on H, away from its neighbour (eV/Å)	energy above the relaxed shape (eV)
CO[C@@H]1O[C@@H]1[S@](C)=O	C1–H9	1.092	1.201	-2.590	0.158
C/N=C(/Cc1ccncc1)C(N)=O	C1–H16	1.087	0.956	6.445	0.370

**CO[C@@H]1O[C@@H]1[S@](C)=O**

atom x y z Fx Fy Fz
C1 1.155 2.003 -1.198 -1.276 1.884 0.338
O2 0.369 0.886 -0.792 0.056 0.157 -0.049
C3 -0.001 0.975 0.520 0.006 -0.009 0.058
O4 0.973 0.642 1.498 -0.024 -0.012 -0.013
C5 -0.112 -0.261 1.276 0.007 0.018 -0.014
S6 0.327 -1.846 0.528 0.008 -0.021 0.030
C7 -1.178 -1.938 -0.453 0.005 0.002 0.001
O8 0.193 -2.846 1.612 0.000 0.011 -0.027
H9 0.546 3.026 -1.037 1.337 -2.191 -0.347
H10 1.366 1.869 -2.253 -0.063 0.073 0.003
H11 2.085 2.037 -0.634 -0.055 0.083 0.038
H12 -0.594 1.850 0.772 0.003 0.002 -0.021
H13 -0.810 -0.392 2.098 0.003 0.007 0.001
H14 -2.040 -1.848 0.206 -0.005 0.001 0.004
H15 -1.176 -2.916 -0.926 0.001 0.002 -0.001
H16 -1.158 -1.147 -1.201 -0.002 -0.005 -0.001

**C/N=C(/Cc1ccncc1)C(N)=O**

atom x y z Fx Fy Fz
C1 -0.518 0.314 3.359 2.578 3.034 -4.678
N2 -0.276 -0.660 2.308 0.013 0.003 -0.157
C3 -0.737 -0.461 1.141 0.042 -0.025 0.064
C4 -0.516 -1.482 0.055 -0.012 0.004 -0.029
C5 0.345 -0.904 -1.039 -0.028 -0.016 0.021
C6 1.715 -0.739 -0.848 0.004 0.013 -0.010
C7 2.471 -0.153 -1.854 0.013 -0.002 -0.009
N8 1.964 0.274 -3.015 0.005 -0.007 0.027
C9 0.651 0.111 -3.189 0.003 0.017 -0.041
C10 -0.192 -0.462 -2.243 -0.018 -0.016 0.021
C11 -1.562 0.738 0.712 -0.021 0.003 -0.037
N12 -0.872 1.894 0.543 0.010 0.037 -0.011
O13 -2.759 0.634 0.526 0.030 0.009 0.012
H14 0.443 0.698 3.701 0.022 0.054 -0.095
H15 -1.155 1.152 3.070 0.057 0.040 -0.067
H16 -0.919 -0.142 4.098 -2.703 -3.107 4.958
H17 -1.486 -1.775 -0.351 0.007 -0.002 0.004
H18 -0.040 -2.347 0.510 0.002 -0.003 0.001
H19 2.185 -1.063 0.071 -0.002 -0.001 0.001
H20 3.538 -0.021 -1.726 -0.001 0.003 -0.005
H21 0.251 0.457 -4.134 0.000 0.002 0.008
H22 -1.250 -0.559 -2.444 0.013 -0.003 0.001
H23 -1.356 2.672 0.128 0.014 -0.029 0.012
H24 0.132 1.887 0.524 -0.027 -0.008 0.009